# Conformers (computed, gas phase, atoms numbered as in the SMILES, hydrogens last, ±0.4 kJ/mol)

## NCc1cc2ccccc2cc1SCc1ncnc(Cl)c1CO

conformer,shape,ΔE (kJ/mol)
1,H24-N1-C2-C3 152°; N1-C2-C3-C4 -114°; C11-C12-S13-C14 82°; C12-S13-C14-C15 -48°; S13-C14-C15-N16 -83°; hydrogen bond O23-H···N1 1.90 Å,0.0
2,H24-N1-C2-C3 -69°; N1-C2-C3-C4 -109°; C11-C12-S13-C14 -83°; C12-S13-C14-C15 -72°; S13-C14-C15-N16 -76°,17.6
3,H24-N1-C2-C3 -65°; N1-C2-C3-C4 -107°; C11-C12-S13-C14 -97°; C12-S13-C14-C15 49°; S13-C14-C15-N16 -99°,18.2
4,H24-N1-C2-C3 58°; N1-C2-C3-C4 -96°; C11-C12-S13-C14 59°; C12-S13-C14-C15 50°; S13-C14-C15-N16 -103°,20.9

## NCc1cc2nn[nH]c2nc1C=O

conformer,shape,ΔE (kJ/mol)
1,H14-N1-C2-C3 -70°; N1-C2-C3-C4 -104°; N10-C11-C12-O13 172°; hydrogen bond N1-H···O13 2.27 Å,0.0
2,H14-N1-C2-C3 77°; N1-C2-C3-C4 5°; N10-C11-C12-O13 174°,1.4
3,H14-N1-C2-C3 60°; N1-C2-C3-C4 1°; N10-C11-C12-O13 180°,5.9
4,H14-N1-C2-C3 -162°; N1-C2-C3-C4 -109°; N10-C11-C12-O13 -163°,7.8
5,H14-N1-C2-C3 62°; N1-C2-C3-C4 -117°; N10-C11-C12-O13 17°,18.4

## NCc1cc2nsnc2c(CCO)c1F

conformer,shape,ΔE (kJ/mol)
1,H16-N1-C2-C3 -64°; N1-C2-C3-C4 -109°; C9-C10-C11-C12 -85°; C10-C11-C12-O13 54°; C11-C12-O13-H25 38°,0.0
2,H16-N1-C2-C3 -64°; N1-C2-C3-C4 -109°; C9-C10-C11-C12 -63°; C10-C11-C12-O13 88°; C11-C12-O13-H25 -49°; hydrogen bond O13-H···N8 1.99 Å,1.0
3,H16-N1-C2-C3 -63°; N1-C2-C3-C4 -109°; C9-C10-C11-C12 85°; C10-C11-C12-O13 58°; C11-C12-O13-H25 58°,1.8
4,H16-N1-C2-C3 -64°; N1-C2-C3-C4 -110°; C9-C10-C11-C12 -81°; C10-C11-C12-O13 178°; C11-C12-O13-H25 -70°,3.7
5,H16-N1-C2-C3 61°; N1-C2-C3-C4 0°; C9-C10-C11-C12 83°; C10-C11-C12-O13 58°; C11-C12-O13-H25 57°,4.0

## NCc1cc[nH]c1

conformer,shape,ΔE (kJ/mol)
1,H8-N1-C2-C3 -55°; N1-C2-C3-C4 -70°,0.0
2,H8-N1-C2-C3 -178°; N1-C2-C3-C4 -52°,0.8
3,H8-N1-C2-C3 58°; N1-C2-C3-C4 -180°,1.9